Computed electron affinities of radicals (gas phase, 298.15 K, ±0.019 eV)

radical,anion,electron affinity (eV)
[NH]C(=O)c1ccoc1,[NH-]C(=O)c1ccoc1,2.999
CC1=N[N]CC1,CC1=N[N-]CC1,0.963
CC(C)C(Br)C[O],CC(C)C(Br)C[O-],2.422
[O]c1cscc1S,[O-]c1cscc1S,2.388
Oc1cscc1[S],Oc1cscc1[S-],2.636
CC1CO[C](C(N)=O)C1,CC1CO[C-](C(N)=O)C1,0.864
CC1COC(C([NH])=O)C1,CC1COC(C([NH-])=O)C1,2.995